Bond dissociation enthalpies, calculated (isolated molecules, 298.15 K, ±2 kJ/mol):

CS(=O)(=O)COC(=O)C(O)C=O:

bond: radicals formed | bond dissociation enthalpy (kJ/mol)
- C-S: [CH3] + O=CC(O)C(=O)OC[S](=O)=O | 307.8
- C-S: C[S](=O)=O + [CH2]OC(=O)C(O)C=O | 286.5
- C-O: [CH2]S(C)(=O)=O + [O]C(=O)C(O)C=O | 377.5
- C-O: CS(=O)(=O)C[O] + O=[C]C(O)C=O | 418.5
- C-C: CS(=O)(=O)CO[C]=O + O=C[CH]O | 302.4
- C-O: CS(=O)(=O)COC(=O)[CH]C=O + [OH] | 364.4
- C-C: CS(=O)(=O)COC(=O)[CH]O + [CH]=O | 280.1
- C-H: [CH2]S(=O)(=O)COC(=O)C(O)C=O + [H] | 439.2
- C-H: CS(=O)(=O)[CH]OC(=O)C(O)C=O + [H] | 424.3
- C-H: CS(=O)(=O)COC(=O)[C](O)C=O + [H] | 324.2
- O-H: CS(=O)(=O)COC(=O)C([O])C=O + [H] | 466.4
- C-H: CS(=O)(=O)COC(=O)C(O)[C]=O + [H] | 383.4

CSc1coc(Cc2ccccc2)n1:

- C-S: [CH3] + [S]c1coc(Cc2ccccc2)n1 | 275.6
- C-S: C[S] + [c]1coc(Cc2ccccc2)n1 | 387.5
- C-C: CSc1co[c]n1 + [CH2]c1ccccc1 | 417.6
- C-C: [CH2]c1nc(SC)co1 + [c]1ccccc1 | 376.6
- C-H: [CH2]Sc1coc(Cc2ccccc2)n1 + [H] | 398.8
- C-H: CSc1[c]oc(Cc2ccccc2)n1 + [H] | 510.5
- C-H: CSc1coc([CH]c2ccccc2)n1 + [H] | 334.5
- C-H: CSc1coc(Cc2[c]cccc2)n1 + [H] | 472.1
- C-H: CSc1coc(Cc2c[c]ccc2)n1 + [H] | 471.6
- C-H: CSc1coc(Cc2cc[c]cc2)n1 + [H] | 472.6

CC(=O)N1CCC(C(C)C)CC1=O:

- C-C: [CH3] + CC(C)C1CCN([C]=O)C(=O)C1 | 370.4
- C-N: C[C]=O + CC(C)C1CC[N]C(=O)C1 | 399.9
- C-C: CC(=O)N1CC[CH]CC1=O + C[CH]C | 354.3
- C-C: C[CH]C1CCN(C(C)=O)C(=O)C1 + [CH3] | 366.8
- C-H: [CH2]C(=O)N1CCC(C(C)C)CC1=O + [H] | 408.8
- C-H: CC(=O)N1[CH]CC(C(C)C)CC1=O + [H] | 393.2
- C-H: CC(=O)N1C[CH]C(C(C)C)CC1=O + [H] | 412.2
- C-H: CC(=O)N1CC[C](C(C)C)CC1=O + [H] | 400.1
- C-H: C[C](C)C1CCN(C(C)=O)C(=O)C1 + [H] | 405.6
- C-H: [CH2]C(C)C1CCN(C(C)=O)C(=O)C1 + [H] | 424.9
- C-H: CC(=O)N1CCC(C(C)C)[CH]C1=O + [H] | 386.1

O=[N+]([O-])CCCCCC1CC1:

- C-C: [CH2][N+](=O)[O-] + [CH2]CCCC1CC1 | 380.7
- C-C: [CH2]C[N+](=O)[O-] + [CH2]CCC1CC1 | 380.1
- C-C: [CH2]CC[N+](=O)[O-] + [CH2]CC1CC1 | 374.9
- C-C: [CH2]CCC[N+](=O)[O-] + [CH2]C1CC1 | 361.3
- C-C: [CH2]CCCC[N+](=O)[O-] + [CH]1CC1 | 413.1
- C-H: O=[N+]([O-])[CH]CCCCC1CC1 + [H] | 404.0
- C-H: O=[N+]([O-])C[CH]CCCC1CC1 + [H] | 416.4
- C-H: O=[N+]([O-])CC[CH]CCC1CC1 + [H] | 415.0
- C-H: O=[N+]([O-])CCC[CH]CC1CC1 + [H] | 415.3
- C-H: O=[N+]([O-])CCCC[CH]C1CC1 + [H] | 404.3
- C-H: O=[N+]([O-])CCCCC[C]1CC1 + [H] | 444.5
- C-H: O=[N+]([O-])CCCCCC1[CH]C1 + [H] | 455.7
- C-N: O=[N+][O-] + [CH2]CCCCC1CC1 | 261.4

CCC(Br)C(N)=O:

- C-C: [CH3] + [CH2]C(Br)C(N)=O | 372.4
- C-C: [CH2]C + NC(=O)[CH]Br | 352.8
- C-Br: CC[CH]C(N)=O + [Br] | 272.1
- C-C: CC[CH]Br + N[C]=O | 357.4
- C-N: CCC(Br)[C]=O + [NH2] | 416.7
- C-H: [CH2]CC(Br)C(N)=O + [H] | 427.6
- C-H: C[CH]C(Br)C(N)=O + [H] | 404.0
- C-H: CC[C](Br)C(N)=O + [H] | 382.5
- N-H: CCC(Br)C([NH])=O + [H] | 475.1

CSC1CC(C(C)(C)C)CCC1=O:

- C-S: [CH3] + CC(C)(C)C1CCC(=O)C([S])C1 | 314.3
- C-S: C[S] + CC(C)(C)C1C[CH]C(=O)CC1 | 271.3
- C-C: CSC1C[CH]CCC1=O + C[C](C)C | 350.8
- C-C: CSC1CC([C](C)C)CCC1=O + [CH3] | 363.1
- C-H: [CH2]SC1CC(C(C)(C)C)CCC1=O + [H] | 394.8
- C-H: CS[C]1CC(C(C)(C)C)CCC1=O + [H] | 348.3
- C-H: CSC1[CH]C(C(C)(C)C)CCC1=O + [H] | 405.5
- C-H: CSC1C[C](C(C)(C)C)CCC1=O + [H] | 407.3
- C-H: [CH2]C(C)(C)C1CCC(=O)C(SC)C1 + [H] | 424.9
- C-H: CSC1CC(C(C)(C)C)[CH]CC1=O + [H] | 410.4
- C-H: CSC1CC(C(C)(C)C)C[CH]C1=O + [H] | 380.7

CC(=O)Nc1cccc(S(=O)(=O)NCC=O)c1:

- C-C: [CH3] + O=[C]Nc1cccc(S(=O)(=O)NCC=O)c1 | 370.9
- C-N: C[C]=O + [NH]c1cccc(S(=O)(=O)NCC=O)c1 | 352.9
- C-N: CC([NH])=O + O=CCNS(=O)(=O)c1c[c]ccc1 | 462.8
- C-S: CC(=O)Nc1c[c]ccc1 + O=CCN[S](=O)=O | 359.8
- N-S: CC(=O)Nc1cccc([S](=O)=O)c1 + [NH]CC=O | 311.7
- C-N: CC(=O)Nc1cccc(S([NH])(=O)=O)c1 + [CH2]C=O | 345.3
- C-C: [CH2]NS(=O)(=O)c1cccc(NC(C)=O)c1 + [CH]=O | 329.8
- C-H: [CH2]C(=O)Nc1cccc(S(=O)(=O)NCC=O)c1 + [H] | 410.1
- N-H: CC(=O)[N]c1cccc(S(=O)(=O)NCC=O)c1 + [H] | 409.1
- C-H: CC(=O)Nc1[c]ccc(S(=O)(=O)NCC=O)c1 + [H] | 474.7
- C-H: CC(=O)Nc1c[c]cc(S(=O)(=O)NCC=O)c1 + [H] | 472.7
- C-H: CC(=O)Nc1cc[c]c(S(=O)(=O)NCC=O)c1 + [H] | 480.7
- N-H: CC(=O)Nc1cccc(S(=O)(=O)[N]CC=O)c1 + [H] | 437.1
- C-H: CC(=O)Nc1cccc(S(=O)(=O)N[CH]C=O)c1 + [H] | 338.5
- C-H: CC(=O)Nc1cccc(S(=O)(=O)NC[C]=O)c1 + [H] | 378.8
- C-H: CC(=O)Nc1[c]c(S(=O)(=O)NCC=O)ccc1 + [H] | 479.8

COC(=O)OCCC(=O)O:

- C-O: [CH3] + [O]C(=O)OCCC(=O)O | 369.9
- C-O: C[O] + O=[C]OCCC(=O)O | 431.0
- C-O: CO[C]=O + [O]CCC(=O)O | 429.0
- C-O: COC([O])=O + [CH2]CC(=O)O | 374.0
- C-C: [CH2]OC(=O)OC + [CH2]C(=O)O | 360.0
- C-C: [CH2]COC(=O)OC + O=[C]O | 390.8
- C-O: COC(=O)OCC[C]=O + [OH] | 459.4
- C-H: [CH2]OC(=O)OCCC(=O)O + [H] | 418.6
- C-H: COC(=O)O[CH]CC(=O)O + [H] | 415.3
- C-H: COC(=O)OC[CH]C(=O)O + [H] | 402.1
- O-H: COC(=O)OCCC([O])=O + [H] | 461.7